**Enthalpies of isomers (calculated, gas phase, 298.15 K)**

**C10H10FO5P (±1.1 kJ/mol)**

| isomer | enthalpy above the lowest of these (kJ/mol) |
| --- | --- |
| C[P@@](c1ccc(O)c(C(=O)O)c1)[C@@H](F)C(=O)O | 0 |
| C[P@@](c1ccc(O)c(C(=O)O)c1)[C@H](F)C(=O)O | 1 |

**C13H21N5O3S (±4 kJ/mol)**

| isomer | enthalpy above the lowest of these (kJ/mol) |
| --- | --- |
| COC(=O)N1C[C@@H]2CCN[C@@H]2[C@H]1[C@H](CCc1ncsn1)NO | 0 |
| O=S(=O)(N[C@@]12CCCCO[C@H]1NCNCC2)c1cnccn1 | 33 |

**C6H7F3 (±0.8 kJ/mol)**

| isomer | enthalpy above the lowest of these (kJ/mol) |
| --- | --- |
| FC(F)(F)/C=C/C1CC1 | 0 |
| FC(F)(F)/C=C\C1CC1 | 2 |

**C6H12NO2P (±0.8 kJ/mol)**

| isomer | enthalpy above the lowest of these (kJ/mol) |
| --- | --- |
| CC(=O)N[C@@H]1O[C@@H]1P(C)C | 0 |
| CC(=O)N[C@@H]1O[C@H]1P(C)C | 2 |

**C8H14ClNO (±0.9 kJ/mol)**

| isomer | enthalpy above the lowest of these (kJ/mol) |
| --- | --- |
| NC[C@@]12CCC[C@@H]1[C@H](Cl)CO2 | 0 |
| NC[C@@]12CCC[C@@H]1[C@@H](Cl)CO2 | 1 |
| NC[C@@]12CCC[C@H]1[C@H](Cl)CO2 | 67 |
| NC[C@@]12CCC[C@H]1[C@@H](Cl)CO2 | 69 |

**C9H14F2O2 (±1 kJ/mol)**

| isomer | enthalpy above the lowest of these (kJ/mol) |
| --- | --- |
| CC(C)(C)CC(=O)/C=C(\O)C(F)F | 0 |
| CC(C)(C)CC(=O)/C=C(/O)C(F)F | 37 |

**C11H19Cl (±0.9 kJ/mol)**

| isomer | enthalpy above the lowest of these (kJ/mol) |
| --- | --- |
| C=C[C@@H](Cl)C[C@H](C=C)C(C)(C)C | 0 |
| C=C[C@@H](Cl)C[C@@H](C=C)C(C)(C)C | 1 |

**C5H9ClO3 (±1.7 kJ/mol)**

| isomer | enthalpy above the lowest of these (kJ/mol) |
| --- | --- |
| CC(=O)O[C@@H](O)CCCl | 0 |
| C[C@@H](CCCl)C(=O)OO | 249 |